Computed electron affinities of radicals (isolated molecules, 298.15 K, from a machine-learned potential, ±0.5 kcal/mol)

| radical | anion | electron affinity (kcal/mol) |
| --- | --- | --- |
| C=Cc1cccc(N[CH]C=O)c1 | C=Cc1cccc(N[CH-]C=O)c1 | 37.5 |
| [CH2]C(=O)NC(CC=O)CCN | [CH2-]C(=O)NC(CC=O)CCN | 43.6 |
| O=C(O)c1cccc([N]CC2CC2)c1 | O=C(O)c1cccc([N-]CC2CC2)c1 | 47.0 |
| C=Cc1cccc([N]CC=O)c1 | C=Cc1cccc([N-]CC=O)c1 | 51.0 |
| CC(=O)NC([CH]C=O)CCN | CC(=O)NC([CH-]C=O)CCN | 57.9 |
| [CH2]S(=O)(=O)c1nc(N(C)C)co1 | [CH2-]S(=O)(=O)c1nc(N(C)C)co1 | 61.5 |
| CC(=O)[N]C(CC=O)CCN | CC(=O)[N-]C(CC=O)CCN | 75.3 |
| [O]C(=O)c1cccc(NCC2CC2)c1 | O=C([O-])c1cccc(NCC2CC2)c1 | 80.6 |
| [O]P(=O)(O)CC=CCC(F)(F)F | O=P([O-])(O)CC=CCC(F)(F)F | 104.5 |
| COC1(Cl)CCC1C#Cc1nnc(S(=O)(=O)C2=NN=C[N]2)o1 | COC1(Cl)CCC1C#Cc1nnc(S(=O)(=O)c2nnc[n-]2)o1 | 110.9 |